Geometry (calculated, isolated molecules, Å, at the energy minimum)

33
C12H20O
H 2.527 2.412 3.509
H 1.154 -1.739 -1.996
C -0.255 -1.662 -0.433
H -1.843 -1.291 -4.135
C -1.261 -1.641 -3.281
H -0.649 -2.652 -0.641
C 0.445 0.103 -3.776
H 0.347 -0.625 3.308
H -2.054 0.189 -1.396
H 0.806 0.661 5.409
H 1.043 0.924 -3.379
C -0.447 -0.492 -2.690
C -0.009 0.117 1.342
C -1.389 0.588 -2.162
H 2.507 0.593 3.565
H -0.993 -1.820 1.512
O 0.408 1.026 0.649
H 1.061 -0.166 -1.187
H -0.159 0.490 -4.598
C 0.940 1.555 4.817
H -0.610 -2.446 -3.626
C 0.473 -1.001 -1.558
H 0.108 2.427 2.965
C -0.116 0.254 2.849
H 0.818 2.479 5.360
H -0.827 1.410 -1.721
H 1.124 -0.650 -4.180
H -2.004 0.979 -2.974
C 1.963 1.516 3.713
H -1.181 0.192 3.103
H -1.960 -2.054 -2.553
C -0.468 -1.188 0.804
C 0.501 1.511 3.382
SMILES: CC(C)(C)C/C=C\C(=O)CC1CC1

15
C4H6BNO3
H -2.267 0.066 1.461
C 0.280 0.275 -0.509
C -2.259 -1.012 -0.321
N -2.747 -1.331 -1.319
O 2.259 1.217 -1.859
O 2.320 1.369 0.474
O -1.450 -1.724 1.806
C -0.280 0.066 0.687
H 1.742 0.918 -2.607
H -0.264 -0.055 -1.391
H 3.159 1.788 0.275
C -1.596 -0.616 0.939
B 1.668 0.978 -0.652
H -0.795 -2.315 1.424
H 0.230 0.377 1.591
SMILES: N#C[C@@H](O)/C=C/B(O)O

15
C4H6BNO3
H -1.994 -0.619 0.951
H 2.769 2.165 1.259
H -0.790 0.733 -1.193
O 0.421 1.712 1.145
H -0.458 1.313 1.103
C 1.203 -0.591 0.233
N -2.683 -1.487 -2.382
C 0.138 -1.053 -0.436
H 0.109 -2.073 -0.801
O -1.796 0.174 0.444
C -1.084 -0.209 -0.731
H 2.017 -1.293 0.375
B 1.420 0.864 0.789
C -1.984 -0.908 -1.666
O 2.712 1.272 0.910
SMILES: N#C[C@@H](O)/C=C\B(O)O